**Calculated enthalpies of isomers (isolated molecules, 298.15 K, from a machine-learned potential, ±0.01 eV)**

C10H10N2O3:

isomer	ΔH relative to the lowest isomer listed (eV)
CC(=O)N/C=C\c1ccc([N+](=O)[O-])cc1	0.040
CC(=O)N/C=C/c1ccc([N+](=O)[O-])cc1	0.000

C11H13ClF3N3O:

isomer	ΔH relative to the lowest isomer listed (eV)
OC[C@H]1NCC[C@]1(/C=N/c1ccc(Cl)[nH]1)C(F)(F)F	0.004
OC[C@H]1NCC[C@@]1(/C=N/c1ccc(Cl)[nH]1)C(F)(F)F	0.000
OC[C@H]1NCC[C@]1(/C=N\c1ccc(Cl)[nH]1)C(F)(F)F	0.203
OC[C@H]1NCC[C@@]1(/C=N\c1ccc(Cl)[nH]1)C(F)(F)F	0.282

C10H15NO:

isomer	ΔH relative to the lowest isomer listed (eV)
C#CC[C@H]1CC[C@@H](NC(C)=O)C1	0.000
C#CC[C@H]1CC[C@H](NC(C)=O)C1	0.078

C9H16NO2P:

isomer	ΔH relative to the lowest isomer listed (eV)
C=C[C@H](N/C=C/P(C)C)C(=O)OC	0.000
C=C[C@H](N/C=C\P(C)C)C(=O)OC	0.128